# Bond dissociation enthalpies of OCCCCCC1CC1, computed (gas phase, 298.15 K, from a machine-learned potential, ±2 kJ/mol)

| bond | radicals formed | bond dissociation enthalpy (kJ/mol) |
| --- | --- | --- |
| C-C | [CH2]O + [CH2]CCCC1CC1 | 359.9 |
| C-C | [CH2]CCCO + [CH2]C1CC1 | 360.4 |
| C-C | [CH2]CCO + [CH2]CC1CC1 | 371.4 |
| C-C | [CH2]CO + [CH2]CCC1CC1 | 372.0 |
| C-O | [OH] + [CH2]CCCCC1CC1 | 392.6 |
| C-H | O[CH]CCCCC1CC1 + [H] | 398.0 |
| C-H | OCCCC[CH]C1CC1 + [H] | 406.0 |
| C-C | [CH2]CCCCO + [CH]1CC1 | 410.4 |
| C-H | OCC[CH]CCC1CC1 + [H] | 413.5 |
| C-H | OCCC[CH]CC1CC1 + [H] | 413.9 |
| C-H | OC[CH]CCCC1CC1 + [H] | 414.7 |
| O-H | [O]CCCCCC1CC1 + [H] | 436.7 |
| C-H | OCCCCC[C]1CC1 + [H] | 444.2 |
| C-H | OCCCCCC1[CH]C1 + [H] | 454.9 |